**Conformers, computed (gas phase, atoms numbered as in the SMILES, hydrogens last, ±0.1 kcal/mol)**

**COc1ccc(C[C@H](C=O)OC(C)=O)cc1**

| conformer | shape | ΔE (kcal/mol) |
| --- | --- | --- |
| 1 | C1-O2-C3-C4 0°; C5-C6-C7-C8 -88°; C6-C7-C8-C9 71°; C7-C8-C9-O10 38°; C7-C8-O11-C12 -77° | 0.00 |
| 2 | C1-O2-C3-C4 -1°; C5-C6-C7-C8 86°; C6-C7-C8-C9 -172°; C7-C8-C9-O10 61°; C7-C8-O11-C12 -166° | 0.08 |
| 3 | C1-O2-C3-C4 -1°; C5-C6-C7-C8 103°; C6-C7-C8-C9 -63°; C7-C8-C9-O10 -108°; C7-C8-O11-C12 -170° | 0.46 |
| 4 | C1-O2-C3-C4 -180°; C5-C6-C7-C8 100°; C6-C7-C8-C9 -63°; C7-C8-C9-O10 -109°; C7-C8-O11-C12 -169° | 0.57 |
| 5 | C1-O2-C3-C4 -180°; C5-C6-C7-C8 78°; C6-C7-C8-C9 177°; C7-C8-C9-O10 36°; C7-C8-O11-C12 69° | 0.72 |

**COc1ccc(C[C@H](CCl)OC(C)=O)cc1**

| conformer | shape | ΔE (kcal/mol) |
| --- | --- | --- |
| 1 | C1-O2-C3-C4 -180°; C5-C6-C7-C8 100°; C6-C7-C8-C9 -60°; C7-C8-C9-Cl10 -59°; C7-C8-O11-C12 -159° | 0.00 |
| 2 | C1-O2-C3-C4 0°; C5-C6-C7-C8 -78°; C6-C7-C8-C9 -64°; C7-C8-C9-Cl10 -57°; C7-C8-O11-C12 -82° | 0.14 |
| 3 | C1-O2-C3-C4 180°; C5-C6-C7-C8 82°; C6-C7-C8-C9 54°; C7-C8-C9-Cl10 65°; C7-C8-O11-C12 -156° | 0.43 |
| 4 | C1-O2-C3-C4 -180°; C5-C6-C7-C8 -90°; C6-C7-C8-C9 59°; C7-C8-C9-Cl10 65°; C7-C8-O11-C12 -79° | 0.56 |
| 5 | C1-O2-C3-C4 179°; C5-C6-C7-C8 -97°; C6-C7-C8-C9 53°; C7-C8-C9-Cl10 66°; C7-C8-O11-C12 -156° | 0.61 |

**COc1ccc(C[C@H](OC(C)=O)[C@H]2CO2)cc1**

| conformer | shape | ΔE (kcal/mol) |
| --- | --- | --- |
| 1 | C1-O2-C3-C4 0°; C5-C6-C7-C8 95°; C6-C7-C8-O9 65°; C7-C8-O9-C10 155°; C8-O9-C10-C11 -180° | 0.00 |
| 2 | C1-O2-C3-C4 2°; C5-C6-C7-C8 -80°; C6-C7-C8-O9 -58°; C7-C8-O9-C10 112°; C8-O9-C10-C11 -177° | 1.13 |
| 3 | C1-O2-C3-C4 1°; C5-C6-C7-C8 99°; C6-C7-C8-O9 62°; C7-C8-O9-C10 144°; C8-O9-C10-C11 171° | 1.26 |
| 4 | C1-O2-C3-C4 180°; C5-C6-C7-C8 -86°; C6-C7-C8-O9 -63°; C7-C8-O9-C10 152°; C8-O9-C10-C11 -177° | 1.39 |
| 5 | C1-O2-C3-C4 0°; C5-C6-C7-C8 -80°; C6-C7-C8-O9 -51°; C7-C8-O9-C10 -63°; C8-O9-C10-C11 174° | 1.74 |

**CS[C@H](CC#N)OC(C)=O**

| conformer | shape | ΔE (kcal/mol) |
| --- | --- | --- |
| 1 | C1-S2-C3-C4 -173°; S2-C3-C4-C5 -179°; S2-C3-O7-C8 -108°; C3-O7-C8-C9 -174° | 0.00 |
| 2 | C1-S2-C3-C4 -136°; S2-C3-C4-C5 -180°; S2-C3-O7-C8 -84°; C3-O7-C8-C9 -180° | 0.24 |
| 3 | C1-S2-C3-C4 -126°; S2-C3-C4-C5 68°; S2-C3-O7-C8 -78°; C3-O7-C8-C9 175° | 0.64 |
| 4 | C1-S2-C3-C4 -171°; S2-C3-C4-C5 -65°; S2-C3-O7-C8 -160°; C3-O7-C8-C9 180° | 1.08 |
| 5 | C1-S2-C3-C4 -170°; S2-C3-C4-C5 68°; S2-C3-O7-C8 -157°; C3-O7-C8-C9 177° | 1.34 |